**Computed vibrations (gas phase, harmonic)**

C#CN1c2ocnc2CC[C@H]1/C=N\OC(=O)O, C10H9N3O4

Frequencies (harmonic, cm-1): 27, 43, 57, 71, 107, 110, 130, 176, 228, 252, 279, 327, 360, 383, 419, 457, 482, 521, 538, 571, 588, 631, 644, 654, 680, 690, 704, 723, 746, 775, 808, 868, 898, 910, 927, 938, 975, 1003, 1022, 1074, 1098, 1116, 1149, 1190, 1212, 1232, 1247, 1279, 1296, 1307, 1333, 1369, 1381, 1386, 1419, 1480, 1489, 1505, 1548, 1704, 1710, 1912, 2202, 3040, 3068, 3097, 3110, 3132, 3179, 3295, 3469, 3626
Zero-point energy: 499 kJ/mol
Entropy at 298.15 K (vibrations below 60 cm^-1 counted as 60): 512.4 J/(mol K)
Rotational constants (GHz): 0.988, 0.261, 0.229

C#CNC#C[C@H]1CNC[C@H]([C@H](N)C(=O)OC)C1, C12H17N3O2

Frequencies (harmonic, cm-1): 11, 22, 30, 47, 67, 91, 107, 141, 145, 178, 184, 200, 204, 236, 258, 282, 290, 333, 354, 366, 387, 402, 422, 434, 493, 497, 536, 568, 602, 681, 695, 723, 764, 786, 816, 877, 892, 895, 928, 938, 951, 981, 1014, 1038, 1058, 1075, 1101, 1139, 1164, 1183, 1185, 1196, 1206, 1215, 1234, 1267, 1271, 1284, 1312, 1338, 1344, 1348, 1376, 1389, 1404, 1411, 1427, 1478, 1483, 1484, 1492, 1494, 1503, 1505, 1507, 1676, 1786, 2212, 2334, 3029, 3031, 3038, 3042, 3046, 3064, 3066, 3084, 3092, 3098, 3148, 3180, 3474, 3500, 3500, 3580, 3632
Zero-point energy: 744 kJ/mol
Entropy at 298.15 K (vibrations below 60 cm^-1 counted as 60): 581.5 J/(mol K)
Rotational constants (GHz): 0.484, 0.402, 0.255